Heats of reaction, calculated (isolated molecules, 298.15 K, from a machine-learned potential, ±0.8 kcal/mol)

| reaction | ΔH (kcal/mol) | ΔG (kcal/mol) |
| --- | --- | --- |
| C[Si](C)(C)C(F)(F)C1CCNC1 + ClCl → C[Si](C)(CCl)C(F)(F)C1CCNC1 + Cl | -23.6 | -22.9 |
| C[Si](C)(C)C(F)(F)C1CCNC1 + ClCl → C[Si](C)(C)C(F)(F)C1(Cl)CCNC1 + Cl | -29.2 | -28.9 |
| CC(=O)CC(C)(O)C#N + O → CC(=O)CC(C)(O)C(N)=O | -24.4 | -12.7 |
| CC(=O)CC(C)(O)C#N + ClCl → CC(=O)C(Cl)C(C)(O)C#N + Cl | -24.9 | -23.9 |
| N#CCC(=O)Nc1cccc(CN)c1 + C → CCC#N + NCc1cccc(NC=O)c1 | 6.7 | 4.6 |
| N#CCC(=O)Nc1cccc(CN)c1 + O[N+](=O)[O-] → N#CCC(=O)Nc1cccc(CN)c1[N+](=O)[O-] + O | -26.1 | -23.6 |
| c1ccc(Oc2ccc(-c3cccs3)cc2)cc1 + O[N+](=O)[O-] → O=[N+]([O-])c1csc(-c2ccc(Oc3ccccc3)cc2)c1 + O | -29.3 | -27.8 |
| c1ccc(Oc2ccc(-c3cccs3)cc2)cc1 + ClCl → Clc1ccc(Oc2ccc(-c3cccs3)cc2)cc1 + Cl | -28.9 | -28.2 |